## Geometry (computed, gas phase, Å, at the energy minimum)

### C[Si](C)(CS(C)(=O)=O)c1snnc1N(C#N)C(=O)CS, C9H14N4O3S3Si

Rotational constants (GHz): 0.311, 0.226, 0.180

34
C[Si](C)(CS(C)(=O)=O)c1snnc1N(C#N)C(=O)CS
C -1.706 1.183 -2.721
Si -0.932 -0.073 -1.581
C -1.306 -1.776 -2.218
C -1.783 0.164 0.102
S -1.124 1.485 1.057
C -2.366 1.842 2.262
O -0.994 2.633 0.206
O 0.030 0.999 1.766
C 0.914 0.297 -1.611
S 1.495 1.068 -3.014
N 3.083 1.109 -2.526
N 3.217 0.578 -1.362
C 2.045 0.125 -0.837
N 2.172 -0.411 0.467
C 3.167 0.069 1.240
N 3.999 0.423 1.966
C 1.280 -1.344 0.999
O 0.384 -1.786 0.318
C 1.522 -1.759 2.424
S 2.857 -2.983 2.560
H -2.787 1.032 -2.749
H -1.341 1.086 -3.745
H -1.513 2.198 -2.375
H -0.907 -1.882 -3.228
H -2.387 -1.918 -2.277
H -0.880 -2.553 -1.590
H -1.748 -0.743 0.703
H -2.821 0.422 -0.122
H -2.552 0.954 2.860
H -3.266 2.182 1.758
H -1.955 2.637 2.881
H 1.724 -0.901 3.060
H 0.616 -2.254 2.759
H 3.865 -2.104 2.570

### C[Si](C)(CS(N)(=O)=O)[C@H]1CCC[C@@H]1Br, C8H18BrNO2SSi

Rotational constants (GHz): 0.570, 0.280, 0.265

32
C[Si](C)(CS(N)(=O)=O)[C@H]1CCC[C@@H]1Br
C -1.062 1.235 2.201
Si 0.265 0.261 1.338
C 1.803 0.143 2.388
C -0.306 -1.553 1.160
S -1.597 -1.834 0.012
N -2.042 -3.401 0.267
O -2.707 -1.008 0.379
O -1.038 -1.765 -1.305
C 0.711 1.040 -0.305
C 1.671 0.253 -1.219
C 1.478 0.923 -2.579
C -0.038 1.084 -2.657
C -0.469 1.433 -1.226
Br -0.859 3.354 -1.041
H -0.743 2.269 2.334
H -1.279 0.815 3.185
H -1.986 1.236 1.623
H 2.193 1.139 2.603
H 2.589 -0.422 1.884
H 1.597 -0.345 3.342
H -0.672 -1.886 2.133
H 0.523 -2.198 0.866
H -2.995 -3.452 0.597
H -1.895 -3.953 -0.566
H 1.225 1.968 -0.030
H 1.372 -0.795 -1.289
H 2.699 0.294 -0.859
H 1.880 0.341 -3.407
H 1.963 1.901 -2.580
H -0.492 0.125 -2.907
H -0.371 1.824 -3.380
H -1.416 0.973 -0.963